Vibrations (calculated, gas phase, harmonic)

CC(=O)N[C@@H]1CN[C@H]([N+](=O)[O-])C1, C6H11N3O3:

Frequencies (harmonic, cm-1): 27, 36, 70, 73, 92, 142, 194, 250, 298, 342, 408, 430, 465, 475, 560, 612, 632, 648, 659, 794, 846, 860, 893, 920, 937, 988, 1003, 1017, 1036, 1062, 1098, 1147, 1182, 1208, 1250, 1276, 1288, 1304, 1329, 1338, 1379, 1401, 1406, 1414, 1472, 1480, 1485, 1495, 1530, 1545, 1608, 1743, 3052, 3059, 3089, 3098, 3126, 3131, 3143, 3151, 3160, 3604, 3633
Zero-point energy: 493 kJ/mol
Entropy at 298.15 K (vibrations below 60 cm^-1 counted as 60): 457.3 J/(mol K)
Rotational constants (GHz): 1.400, 0.739, 0.619

CC(=O)N[C@@H]1CN[C@@H]2[C@@H](F)[C@@H](/C=N\O)CS[C@]21[Si](C)(C)C, C13H24FN3O2SSi:

Frequencies (harmonic, cm-1): 25, 32, 42, 51, 56, 69, 80, 106, 135, 146, 153, 176, 181, 185, 191, 203, 215, 220, 232, 233, 241, 250, 261, 269, 275, 323, 337, 355, 404, 408, 424, 456, 471, 500, 530, 561, 578, 626, 647, 667, 672, 682, 686, 692, 703, 713, 723, 769, 780, 840, 856, 860, 860, 870, 886, 902, 912, 924, 942, 950, 1006, 1014, 1050, 1055, 1058, 1078, 1092, 1102, 1118, 1144, 1180, 1201, 1227, 1236, 1252, 1273, 1285, 1286, 1289, 1296, 1304, 1318, 1326, 1329, 1351, 1365, 1378, 1397, 1409, 1412, 1424, 1455, 1458, 1460, 1467, 1470, 1477, 1478, 1480, 1487, 1496, 1530, 1543, 1705, 1755, 2935, 3026, 3027, 3028, 3034, 3051, 3054, 3061, 3075, 3082, 3099, 3101, 3110, 3122, 3128, 3129, 3132, 3137, 3138, 3156, 3201, 3546, 3664, 3846
Zero-point energy: 975 kJ/mol
Entropy at 298.15 K (vibrations below 60 cm^-1 counted as 60): 686.1 J/(mol K)
Rotational constants (GHz): 0.397, 0.197, 0.179